Computed conformers of CC#C[C@H]1CC[C@H]1Cl (gas phase, atoms numbered as in the SMILES, hydrogens last, ±0.4 kJ/mol):

conformer: shape; relative energy (kJ/mol)
- 1: differs in other angles; 0.0
- 2: differs in other angles; 0.1
- 3: differs in other angles; 2.7